# Computed isomers (gas phase, 298.15 K, from a machine-learned potential, ±1.1 kJ/mol)

## C12H14N2O3

isomer	relative enthalpy (kJ/mol)
COc1ccc(CC(=O)/N=C\NC(C)=O)cc1	0.0
COc1ccc(CC(=O)/N=C/NC(C)=O)cc1	5.2

## C11H12O3

isomer	relative enthalpy (kJ/mol)
O=C(O)[C@@H](O)/C=C/Cc1ccccc1	0.0
O=C(O)[C@@H](O)/C=C\Cc1ccccc1	9.0